Calculated geometry (isolated molecules, Å, at the energy minimum)

Cc1ccc([C@@H]2O[C@@H]2S(C)(=O)=O)cc1, C10H12O3S

26
Cc1ccc([C@@H]2O[C@@H]2S(C)(=O)=O)cc1 C10H12O3S
C -1.381 -2.183 2.861
C -0.606 0.932 -1.963
C 2.356 0.463 -0.446
H 1.595 0.118 0.246
C -1.097 0.769 0.481
C 0.561 1.777 -2.219
H -1.146 1.848 0.524
C -1.166 -1.374 1.613
H 3.300 0.639 0.066
H -0.450 -1.742 -1.693
C -0.802 0.135 -0.723
H -2.437 -2.425 2.985
H -1.482 0.519 2.572
H -0.828 -3.119 2.823
H 2.493 -0.228 -1.272
H -1.063 -1.632 3.744
S 1.922 2.044 -1.091
H -0.779 -3.073 0.362
O 0.449 0.520 -2.856
C -1.274 0.016 1.636
O 3.011 2.494 -1.906
O 1.426 2.877 -0.035
H -1.510 1.219 -2.492
H 0.481 2.653 -2.856
C -0.874 -1.996 0.399
C -0.697 -1.252 -0.761

Rotational constants (GHz): 1.288, 0.391, 0.356

C[Si](C)(C)O/C=C/S, C5H12OSSi

20
C[Si](C)(C)O/C=C/S C5H12OSSi
C 0.225 1.201 -1.242
O 0.815 0.264 -0.467
S -0.077 2.791 -3.383
C -0.838 0.501 1.883
C 0.804 1.674 -2.348
H 1.769 1.306 -2.665
Si 0.006 -0.638 0.679
H -0.766 -2.365 -0.905
H 0.737 3.847 -3.251
H -1.991 -1.113 -0.702
C -1.246 -1.712 -0.176
H 0.900 -2.293 2.263
H 2.060 -0.993 1.987
C 1.328 -1.639 1.502
H 1.853 -2.261 0.778
H -1.774 -2.341 0.543
H -0.123 1.170 2.363
H -0.748 1.566 -0.927
H -1.331 -0.079 2.665
H -1.603 1.113 1.403

Rotational constants (GHz): 2.929, 0.556, 0.549

C1C[C@@H](Nc2nnn[nH]2)[C@H]2NCO[C@@H]2C1, C8H14N6O

29
C1C[C@@H](Nc2nnn[nH]2)[C@H]2NCO[C@@H]2C1 C8H14N6O
H 1.190 2.503 0.155
H -1.974 -1.270 0.559
H 3.183 1.713 0.780
C 1.373 -0.467 -0.595
H 0.519 1.260 -1.487
C 0.445 0.733 -0.531
H 2.386 0.361 1.632
N 1.068 1.569 0.521
H 1.150 -1.131 0.249
H -2.299 -0.911 -1.665
N -0.909 1.080 2.461
H 1.398 -0.553 -2.728
H -0.112 1.556 2.034
C 1.180 -1.214 -1.886
N -1.421 1.346 3.686
C -1.012 0.288 -0.415
N -1.279 -0.563 0.748
H -0.508 -2.149 -2.869
C 2.403 0.961 0.719
N -2.344 0.473 3.885
O 2.649 0.120 -0.392
C -1.280 -0.522 -1.693
H -1.233 0.166 -2.538
C -0.286 -1.671 -1.915
N -2.472 -0.369 2.822
H -1.669 1.165 -0.400
C -1.562 0.028 1.958
H 1.847 -2.072 -1.950
H -0.430 -2.430 -1.144

Rotational constants (GHz): 1.077, 0.455, 0.354

C1C[C@@H]2OCN[C@@H]2[C@H](Nc2nnn[nH]2)C1, C8H14N6O

29
C1C[C@@H]2OCN[C@@H]2[C@H](Nc2nnn[nH]2)C1 C8H14N6O
N 2.806 -1.154 3.561
N -0.313 -1.483 -0.211
O -0.008 -1.144 -2.505
H -2.019 0.923 0.549
C -1.210 0.902 -2.043
H 1.479 -0.474 -0.364
H -1.295 -1.286 -0.054
N 1.439 -1.613 2.025
H -2.198 2.650 -1.255
N 0.115 0.396 1.980
H -0.008 1.171 2.617
C 0.090 0.130 -1.873
H -0.977 -2.795 -1.717
H 0.787 -2.729 -1.473
H 0.936 1.618 0.455
H -1.308 1.201 -3.086
C -1.190 1.603 0.338
C -1.275 2.094 -1.100
H -1.278 2.433 1.042
N 2.479 -2.089 2.737
C 1.174 -0.369 2.440
H 0.928 -2.134 1.321
C -0.135 -2.145 -1.491
C 0.416 -0.224 -0.413
N 2.016 -0.055 3.400
C 0.128 0.886 0.593
H -2.044 0.228 -1.830
H -0.452 2.785 -1.306
H 0.915 0.676 -2.335

Rotational constants (GHz): 1.189, 0.422, 0.335

NCc1cc(S(N)(=O)=O)ccc1S(=O)(=O)CS(=O)(=O)c1ncco1, C11H13N3O7S3

37
NCc1cc(S(N)(=O)=O)ccc1S(=O)(=O)CS(=O)(=O)c1ncco1 C11H13N3O7S3
C 0.292 -0.757 1.291
H 0.469 0.944 2.571
H -1.585 2.049 1.659
H -5.169 1.012 0.779
O 3.065 1.723 1.590
O -3.265 0.982 -1.863
O 1.284 2.631 -0.425
O -3.351 2.598 0.037
H -5.219 0.110 -0.649
C 1.805 1.409 -0.628
O 4.370 1.098 -0.431
S -3.337 1.262 -0.463
S 1.848 -1.333 1.914
H 2.731 -1.263 -0.269
C 0.261 1.564 -2.055
S 3.205 0.981 0.384
C 3.003 -0.766 0.666
C -0.432 -1.427 0.288
C -1.977 0.437 0.303
C 0.289 2.719 -1.354
O 2.113 -0.650 3.138
C -0.015 -2.728 -0.356
H -2.147 -1.270 -0.981
H -0.880 -3.109 -0.907
N -4.651 0.469 0.104
C -0.125 0.467 1.805
H 3.985 -1.096 1.011
H 1.445 -3.380 -1.631
C -1.269 1.079 1.304
H 0.959 -1.843 -1.931
C -1.579 -0.803 -0.187
H 0.248 -3.454 0.408
H -0.408 1.269 -2.842
H -0.285 3.626 -1.366
N 1.161 -2.512 -1.198
N 1.259 0.722 -1.575
O 1.904 -2.760 1.859

Rotational constants (GHz): 0.336, 0.165, 0.141